**Computed isomers (isolated molecules, 298.15 K, ±0.2 kcal/mol)**

**C8H8O2**

| isomer | ΔH relative to the lowest isomer listed (kcal/mol) |
| --- | --- |
| C=C/C=C(/C=O)C(=O)C=C | 0.0 |
| C=C/C=C(\C=O)C(=O)C=C | 1.0 |

**C8H15O2P**

| isomer | ΔH relative to the lowest isomer listed (kcal/mol) |
| --- | --- |
| COC/C=C/[C@@H](C=O)P(C)C | 0.0 |
| COC/C=C\[C@@H](C=O)P(C)C | 0.8 |